# Calculated electron affinities of radicals (isolated molecules, 298.15 K, machine-learned potential, ±3 kJ/mol)

radical	anion	electron affinity (kJ/mol)
CC(C)[CH]C(=O)OCC(F)(F)F	CC(C)[CH-]C(=O)OCC(F)(F)F	199
CN(c1ccc2cnsc2c1)C12[N]COC1CCCO2	CN(c1ccc2cnsc2c1)C12[N-]COC1CCCO2	203
N#C[CH]C=CC(=O)OCc1ccncc1	N#C[CH-]C=CC(=O)OCc1ccncc1	273